Geometry, calculated (gas phase, Å, at the energy minimum):

42
C13H20ClFN2O5
O 1.01 0.38 -4.02
C -1.45 1.23 0.63
C -1.37 1.32 4.12
H 3.19 -0.50 -2.57
C -2.22 1.94 3.02
C 0.44 -1.01 -2.16
C -1.73 0.87 2.05
H -0.32 -0.42 3.18
C -0.82 -1.85 -2.17
C 0.78 1.34 2.69
H 3.67 -0.93 -0.93
F -3.58 1.97 3.22
C 2.09 -2.95 -1.90
O -1.70 0.18 -0.20
H 2.90 -3.30 -1.26
H 1.49 1.08 3.48
H 1.26 -3.65 -1.81
H 1.18 0.91 1.76
C 2.85 -0.57 -1.54
H -2.87 -1.06 -2.01
H 2.54 0.41 -1.20
C -1.89 -0.78 -2.36
H -1.57 1.37 -1.88
H -0.80 -2.61 -2.95
O -1.03 2.29 0.24
H -1.95 0.59 4.69
N 0.66 2.79 2.65
H 2.43 -2.93 -2.93
H 0.29 3.08 1.75
O 0.97 -1.76 -4.35
H -2.40 0.01 2.09
H -1.96 -0.48 -3.41
H 1.57 3.22 2.74
N 0.84 -0.77 -3.66
Cl 1.23 -1.69 0.30
C -0.52 0.63 3.02
C 1.69 -1.56 -1.44
O 0.10 0.23 -1.64
H -0.93 -2.33 -1.20
H -1.89 2.94 2.74
H -0.85 2.00 4.79
C -1.31 0.37 -1.56
SMILES: CC(C)(Cl)[C@@]1([N+](=O)[O-])CC[C@@H](OC(=O)[C@H]2[C@@H](CN)C[C@@H]2F)O1

14
C5H5ClN2O
H 0.49 -1.57 0.63
H 0.73 0.37 2.03
C 1.05 1.21 0.07
H -1.14 0.02 -1.40
H -0.67 1.16 1.30
C -0.25 -0.80 0.43
O 1.71 2.20 0.21
N -2.60 -1.65 1.20
C -0.21 -0.46 -1.07
N 0.91 0.47 -1.10
C 0.18 0.51 1.11
H -0.01 -1.32 -1.69
C -1.55 -1.28 0.86
Cl 1.36 1.16 -2.57
SMILES: N#C[C@@H]1CC(=O)N(Cl)C1

25
C8H15NS
H -1.75 1.41 1.60
C -1.96 0.57 -0.25
C -0.77 2.59 0.30
C 1.63 -1.75 -0.36
H -2.22 0.95 -1.24
S 0.90 1.83 0.32
H 0.23 0.98 -1.79
H 2.62 0.12 -0.72
N -1.85 1.72 0.64
C 0.50 0.49 -0.85
H -0.72 3.43 0.99
H -1.11 -1.92 0.99
H 1.87 -0.56 -2.14
C 1.73 -0.40 -1.07
H -0.94 2.98 -0.71
H 2.61 -2.21 -0.30
H 1.08 -2.49 1.60
C 1.03 -1.56 1.03
H 0.99 -2.43 -0.93
C -0.42 -1.07 0.94
C -0.71 -0.31 -0.36
H -2.80 -0.04 0.09
H 1.63 -0.83 1.57
H -0.92 -1.04 -1.15
H -0.64 -0.44 1.80
SMILES: C1CC[C@@H]2SCNC[C@@H]2C1